# Calculated geometry and vibrations (gas phase, Å, at the energy minimum)

## OC(O)(CS)c1cccs1, C6H8O2S2

Harmonic vibrations (cm^-1): 45, 89, 105, 192, 228, 285, 302, 314, 365, 382, 470, 483, 532, 585, 602, 646, 717, 737, 739, 768, 814, 856, 871, 921, 933, 977, 1056, 1094, 1105, 1106, 1193, 1253, 1272, 1289, 1349, 1387, 1425, 1460, 1485, 1577, 2711, 3088, 3152, 3215, 3228, 3254, 3703, 3815
Zero-point energy: 348.0 kJ/mol
Entropy at 298.15 K (vibrations below 60 cm^-1 counted as 60): 417.0 J/(mol K)
Rotational constants (GHz): 2.263, 0.574, 0.536

18
OC(O)(CS)c1cccs1
S 0.800 -2.023 0.370
H -1.148 1.479 1.072
S 0.651 2.848 1.928
C 0.087 -0.597 -0.267
H -2.115 -2.709 -1.626
C -1.022 -0.882 -1.016
O 1.993 0.622 0.309
C -1.294 -2.276 -1.077
H 2.276 1.425 0.769
H -0.023 0.602 2.121
H 0.843 1.375 -1.729
H 0.413 3.576 0.831
H -1.609 -0.118 -1.501
C -0.099 1.322 1.308
H -0.347 -4.080 -0.251
O 0.361 1.683 -0.956
C 0.622 0.764 0.080
C -0.389 -3.010 -0.364

## O=C1CC[C@H](c2ccccc2)C[C@H]1F, C12H13FO

Harmonic vibrations (cm^-1): 34, 56, 89, 117, 154, 214, 252, 290, 299, 361, 411, 436, 470, 492, 538, 588, 628, 641, 712, 731, 761, 772, 814, 859, 880, 895, 923, 955, 988, 996, 1004, 1006, 1019, 1044, 1053, 1092, 1111, 1119, 1153, 1173, 1187, 1202, 1229, 1273, 1275, 1286, 1313, 1341, 1351, 1356, 1365, 1372, 1385, 1407, 1474, 1479, 1490, 1501, 1534, 1633, 1654, 1786, 3033, 3039, 3050, 3056, 3094, 3099, 3111, 3131, 3169, 3172, 3187, 3196, 3209
Zero-point energy: 589.6 kJ/mol
Entropy at 298.15 K (vibrations below 60 cm^-1 counted as 60): 450.9 J/(mol K)
Rotational constants (GHz): 1.704, 0.363, 0.342

27
O=C1CC[C@H](c2ccccc2)C[C@H]1F
H -1.602 0.472 -2.222
H 3.735 0.221 -0.082
O 3.495 -1.928 1.266
C -2.981 1.588 -1.016
H -3.646 1.796 -1.842
C 2.831 -0.304 -0.380
C 2.734 -1.594 0.387
C 0.255 -1.586 0.334
F 1.533 -2.725 -1.301
C -3.277 2.062 0.255
C -1.262 1.036 1.092
H 1.594 1.447 -0.671
H -4.173 2.642 0.425
H 1.554 0.804 0.961
C -1.827 0.841 -1.230
H -2.637 2.147 2.303
C -0.953 0.556 -0.183
C -2.414 1.783 1.310
H 2.880 -0.531 -1.446
C 0.292 -0.258 -0.433
H 1.515 -3.349 0.616
H 0.320 -0.497 -1.499
H 0.204 -1.398 1.410
C 1.567 0.522 -0.095
H -0.630 -2.161 0.060
H -0.602 0.829 1.924
C 1.495 -2.414 0.059

## O=C1CC[C@H](c2ccccc2)C[C@@H]1F, C12H13FO

Harmonic vibrations (cm^-1): 35, 59, 82, 124, 162, 239, 261, 279, 299, 365, 392, 411, 442, 502, 547, 594, 617, 628, 708, 712, 756, 774, 827, 858, 880, 906, 929, 933, 988, 999, 1007, 1019, 1050, 1070, 1089, 1092, 1122, 1124, 1144, 1174, 1182, 1202, 1222, 1245, 1277, 1286, 1310, 1335, 1348, 1357, 1360, 1375, 1399, 1410, 1478, 1489, 1494, 1506, 1534, 1633, 1654, 1798, 3007, 3024, 3033, 3040, 3048, 3094, 3105, 3124, 3170, 3171, 3188, 3197, 3209
Zero-point energy: 589.2 kJ/mol
Entropy at 298.15 K (vibrations below 60 cm^-1 counted as 60): 451.2 J/(mol K)
Rotational constants (GHz): 1.695, 0.343, 0.328

27
O=C1CC[C@H](c2ccccc2)C[C@@H]1F
C 0.020 -0.449 -0.367
H 1.857 -1.779 -1.979
H -0.446 1.439 -1.296
H -1.336 -2.043 1.356
H -1.889 0.784 4.523
C -1.191 -1.048 1.759
C -0.650 0.379 -1.467
O 1.975 0.756 -3.698
H 2.028 -0.898 0.323
H -0.419 -1.058 -3.055
H -2.215 -1.487 3.592
H -1.731 0.251 -1.419
H 1.825 0.745 -0.277
C -1.688 -0.736 3.021
F 3.423 -0.539 -1.870
H -0.674 2.488 3.199
H 0.202 1.934 0.973
C 1.370 0.080 -2.903
C -0.506 -0.099 1.003
H -0.222 -1.502 -0.550
C -0.822 1.495 2.799
H -0.548 0.606 -3.641
C -0.328 1.178 1.540
C 2.064 -0.717 -1.810
C 1.542 -0.297 -0.445
C -0.136 -0.021 -2.854
C -1.504 0.538 3.544

## COc1cc(Cl)n[nH]1, C4H5ClN2O

Harmonic vibrations (cm^-1): 95, 162, 176, 221, 334, 341, 452, 465, 516, 670, 689, 711, 745, 973, 1028, 1084, 1141, 1162, 1188, 1229, 1316, 1414, 1443, 1479, 1503, 1516, 1539, 1631, 3038, 3112, 3177, 3297, 3692
Zero-point energy: 248.5 kJ/mol
Entropy at 298.15 K (vibrations below 60 cm^-1 counted as 60): 360.6 J/(mol K)
Rotational constants (GHz): 4.780, 0.967, 0.809

13
COc1cc(Cl)n[nH]1
C 1.195 -1.756 -0.404
H 1.088 1.786 1.494
Cl -3.121 1.897 -0.429
C -0.939 0.176 -0.342
C -1.555 1.391 0.030
H 1.069 -1.529 -1.463
N -0.808 2.155 0.799
C 0.286 0.257 0.282
O 1.347 -0.555 0.344
H -1.337 -0.606 -0.958
N 0.332 1.429 0.942
H 0.338 -2.323 -0.043
H 2.106 -2.323 -0.251